Reaction energies (calculated, isolated molecules, 298.15 K, from a machine-learned potential, ±3 kJ/mol)

reaction	reaction enthalpy (kJ/mol)
Cc1ccc(CN)[nH]1 + C ⇌ CN + Cc1ccc(C)[nH]1	24
Cc1ccc(CN)[nH]1 + ClCl ⇌ Cc1ccc(C(N)Cl)[nH]1 + Cl	-146
Cc1ccc(CN)[nH]1 + ClCl ⇌ Cc1[nH]c(CN)cc1Cl + Cl	-120
Cc1ccc(CN)[nH]1 + ClCl ⇌ Cc1cc(Cl)c(CN)[nH]1 + Cl	-119
Cc1ccc(CN)[nH]1 + O[N+](=O)[O-] ⇌ Cc1cc([N+](=O)[O-])c(CN)[nH]1 + O	-141
Cc1ccc(CN)[nH]1 + ClCl ⇌ NCc1ccc(CCl)[nH]1 + Cl	-118
Cc1ccc(CN)[nH]1 + O[N+](=O)[O-] ⇌ Cc1[nH]c(CN)cc1[N+](=O)[O-] + O	-140